Computed effects of one substituent (gas phase, 298.15 K, machine-learned potential, ±2 kJ/mol)

Addition of bromine to the C=C bond with BrBr

substituent     molecule                      product            reaction enthalpy (kJ/mol)
cyclobutyl      allylcyclobutane, C=CCC1CCC1  BrCC(Br)CC1CCC1    -127.5
methyl          1-butene, C=CCC               CCC(Br)CBr         -126.9
4-pyridyl       C=CCc1ccncc1                  BrCC(Br)Cc1ccncc1  -125.6
fluoromethyl    C=CCCF                        FCCC(Br)CBr        -125.3
carboxymethyl   C=CCCC(=O)O                   O=C(O)CCC(Br)CBr   -124.6
H               propene, C=CC                 CC(Br)CBr          -124.3
difluoromethyl  C=CCC(F)F                     FC(F)CC(Br)CBr     -120.3
silyl           C=CC[SiH3]                    [SiH3]CC(Br)CBr    -120.1
bromo           C=CCBr                        BrCC(Br)CBr        -118.8
methylsulfinyl  C=CCS(C)=O                    CS(=O)CC(Br)CBr    -117.4
cyano           C=CCC#N                       N#CCC(Br)CBr       -117.0
methylthio      C=CCSC                        CSCC(Br)CBr        -116.4

Bond dissociation enthalpy

substituent      molecule                       product                              bond dissociation enthalpy (kJ/mol)
dimethylamino    CN(C)c1cc2cccc(C=O)c2[nH]1     CN(C)C1=Cc2cccc(C=O)c2[N]1 + [H]     362.9
acetoxy          CC(=O)Oc1cc2cccc(C=O)c2[nH]1   CC(=O)OC1=Cc2cccc(C=O)c2[N]1 + [H]   393.4
mercapto         O=Cc1cccc2cc(S)[nH]c12         O=Cc1cccc2c1[N]C(S)=C2 + [H]         393.9
methylthio       CSc1cc2cccc(C=O)c2[nH]1        CSC1=Cc2cccc(C=O)c2[N]1 + [H]        398.6
chloro           O=Cc1cccc2cc(Cl)[nH]c12        O=Cc1cccc2c1[N]C(Cl)=C2 + [H]        399.2
hydroxymethyl    O=Cc1cccc2cc(CO)[nH]c12        O=Cc1cccc2c1[N]C(CO)=C2 + [H]        401.4
ethyl            CCc1cc2cccc(C=O)c2[nH]1        CCC1=Cc2cccc(C=O)c2[N]1 + [H]        406.0
H                O=Cc1cccc2cc[nH]c12            O=Cc1cccc2c1[N]C=C2 + [H]            411.9
trifluoromethyl  O=Cc1cccc2cc(C(F)(F)F)[nH]c12  O=Cc1cccc2c1[N]C(C(F)(F)F)=C2 + [H]  412.1
acetyl           CC(=O)c1cc2cccc(C=O)c2[nH]1    CC(=O)C1=Cc2cccc(C=O)c2[N]1 + [H]    416.8
cyano            N#Cc1cc2cccc(C=O)c2[nH]1       N#CC1=Cc2cccc(C=O)c2[N]1 + [H]       417.2
methoxycarbonyl  COC(=O)c1cc2cccc(C=O)c2[nH]1   COC(=O)C1=Cc2cccc(C=O)c2[N]1 + [H]   424.5

substituent     molecule                    product                              bond dissociation enthalpy (kJ/mol)
hydroxy         CC(=O)CCCC(O)Cl             CC(=O)CC[CH]C(O)Cl + [H]             397.8
H               CC(=O)CCCCCl                CC(=O)CC[CH]CCl + [H]                405.9
methyl          CC(=O)CCCC(C)Cl             CC(=O)CC[CH]C(C)Cl + [H]             408.3
methylthio      CSC(Cl)CCCC(C)=O            CSC(Cl)[CH]CCC(C)=O + [H]            408.4
carboxymethyl   CC(=O)CCCC(Cl)CC(=O)O       CC(=O)CC[CH]C(Cl)CC(=O)O + [H]       410.7
4-chlorophenyl  CC(=O)CCCC(Cl)c1ccc(Cl)cc1  CC(=O)CC[CH]C(Cl)c1ccc(Cl)cc1 + [H]  411.9